## Electron affinities of radicals (calculated, isolated molecules, 298.15 K, ±0.02 eV)

radical	anion	electron affinity (eV)
Nc1ccc(COP([O])(=O)OP(=O)(O)O)cc1	Nc1ccc(COP(=O)([O-])OP(=O)(O)O)cc1	5.353
Nc1ccc(COP(=O)(O)OP([O])(=O)O)cc1	Nc1ccc(COP(=O)(O)OP(=O)([O-])O)cc1	5.138
C=C(C=CC[NH])C(F)F	C=C(C=CC[NH-])C(F)F	1.264
NCC([O])CCc1ccccc1	NCC([O-])CCc1ccccc1	2.435
[O]P(=O)(O)OP(=O)(O)OCBr	O=P([O-])(O)OP(=O)(O)OCBr	5.626
[O]P(=O)(OCBr)OP(=O)(O)O	O=P(O)(O)OP(=O)([O-])OCBr	5.747
O=C([N]CO)OCC1CC1	O=C([N-]CO)OCC1CC1	2.982
[O]CNC(=O)OCC1CC1	O=C(NC[O-])OCC1CC1	2.451
[CH2]C(=O)OCC#CC[N+](=O)[O-]	[CH2-]C(=O)OCC#CC[N+](=O)[O-]	2.139